**Computed proton affinities of CC(C)COC(=O)OCc1ccc(Cl)cc1 (gas phase, 298.15 K, ±0.03 eV)**

ion formed                      atom  proton affinity (eV)
CC(C)COC(=[OH+])OCc1ccc(Cl)cc1  O     8.894
CC(C)COC(=O)[OH+]Cc1ccc(Cl)cc1  O     8.020
CC(C)C[OH+]C(=O)OCc1ccc(Cl)cc1  O     8.009